**Conformers (calculated, isolated molecules, atoms numbered as in the SMILES, hydrogens last, machine-learned potential, ±0.4 kJ/mol)**

S[C@]1(/C=C/c2ccccc2)C[N@]1CC[C@H]1CC[C@H]2CCCC[C@@H]2N1

conformer: shape | relative energy (kJ/mol)
1: H25-S1-C2-C3 -53°; S1-C2-C3-C4 -107°; C3-C4-C5-C6 1°; C11-N12-C13-C14 -156°; N12-C13-C14-C15 -45°; C14 on C15 axial; C19 on C18 equatorial; C22 on C23 equatorial; C17 on C18 equatorial; N24 on C23 equatorial | 0.0
2: H25-S1-C2-C3 138°; S1-C2-C3-C4 129°; C3-C4-C5-C6 -168°; C11-N12-C13-C14 -158°; N12-C13-C14-C15 -178°; C14 on C15 axial; C19 on C18 equatorial; C22 on C23 equatorial; C17 on C18 equatorial; N24 on C23 equatorial | 0.7
3: H25-S1-C2-C3 -56°; S1-C2-C3-C4 143°; C3-C4-C5-C6 4°; C11-N12-C13-C14 -152°; N12-C13-C14-C15 -39° | 1.9
4: H25-S1-C2-C3 -52°; S1-C2-C3-C4 -114°; C3-C4-C5-C6 -176°; C11-N12-C13-C14 -157°; N12-C13-C14-C15 -81°; C14 on C15 axial; C19 on C18 equatorial; C22 on C23 equatorial; C17 on C18 equatorial; N24 on C23 equatorial | 5.6
5: H25-S1-C2-C3 -55°; S1-C2-C3-C4 -106°; C3-C4-C5-C6 -169°; C11-N12-C13-C14 103°; N12-C13-C14-C15 -63°; C14 on C15 axial; C19 on C18 equatorial; C22 on C23 equatorial; C17 on C18 equatorial; N24 on C23 equatorial | 6.2

S[C@]1(/C=C/c2ccccc2)C[N@]1CC[C@@H]1CC[C@H]2CCCC[C@H]2N1

1: H25-S1-C2-C3 -82°; S1-C2-C3-C4 143°; C3-C4-C5-C6 11°; C11-N12-C13-C14 178°; N12-C13-C14-C15 52°; C14 on C15 equatorial; C19 on C18 equatorial; C22 on C23 axial; C17 on C18 axial; N24 on C23 equatorial | 0.0
2: H25-S1-C2-C3 -58°; S1-C2-C3-C4 3°; C3-C4-C5-C6 177°; C11-N12-C13-C14 -146°; N12-C13-C14-C15 -33°; C14 on C15 equatorial; C19 on C18 equatorial; C22 on C23 axial; C17 on C18 axial; N24 on C23 equatorial | 9.8
3: H25-S1-C2-C3 -60°; S1-C2-C3-C4 -7°; C3-C4-C5-C6 164°; C11-N12-C13-C14 90°; N12-C13-C14-C15 48°; C14 on C15 equatorial; C19 on C18 equatorial; C22 on C23 axial; C17 on C18 axial; N24 on C23 equatorial | 12.6
4: H25-S1-C2-C3 51°; S1-C2-C3-C4 -116°; C3-C4-C5-C6 -171°; C11-N12-C13-C14 87°; N12-C13-C14-C15 59°; C14 on C15 equatorial; C19 on C18 equatorial; C22 on C23 axial; C17 on C18 axial; N24 on C23 equatorial; hydrogen bond N24-H···N12 2.18 Å | 26.4
5: H25-S1-C2-C3 -50°; S1-C2-C3-C4 -101°; C3-C4-C5-C6 -166°; C11-N12-C13-C14 -158°; N12-C13-C14-C15 -171°; C14 on C15 equatorial; C19 on C18 equatorial; C22 on C23 axial; C17 on C18 axial; N24 on C23 equatorial | 26.6

S[C@]1(/C=C/c2ccccc2)C[N@@]1CC[C@@H]1CC[C@@H]2CCCC[C@@H]2N1

1: H25-S1-C2-C3 57°; S1-C2-C3-C4 -126°; C3-C4-C5-C6 -16°; C11-N12-C13-C14 -96°; N12-C13-C14-C15 59° | 0.0
2: H25-S1-C2-C3 -153°; S1-C2-C3-C4 -120°; C3-C4-C5-C6 -167°; C11-N12-C13-C14 158°; N12-C13-C14-C15 -162° | 0.9
3: H25-S1-C2-C3 -152°; S1-C2-C3-C4 -124°; C3-C4-C5-C6 -16°; C11-N12-C13-C14 155°; N12-C13-C14-C15 44° | 3.8
4: H25-S1-C2-C3 57°; S1-C2-C3-C4 -118°; C3-C4-C5-C6 -20°; C11-N12-C13-C14 -166°; N12-C13-C14-C15 -77° | 9.5
5: H25-S1-C2-C3 -152°; S1-C2-C3-C4 -116°; C3-C4-C5-C6 -167°; C11-N12-C13-C14 -87°; N12-C13-C14-C15 177° | 11.8

S[C@]1(/C=C\c2ccccc2)C[N@]1CC[C@H]1CC[C@H]2CCCC[C@@H]2N1

1: H25-S1-C2-C3 162°; S1-C2-C3-C4 -105°; C3-C4-C5-C6 -144°; C11-N12-C13-C14 85°; N12-C13-C14-C15 70°; C14 on C15 axial; C19 on C18 equatorial; C22 on C23 equatorial; C17 on C18 equatorial; N24 on C23 equatorial; hydrogen bond N24-H···N12 2.26 Å | 0.0
2: H25-S1-C2-C3 -73°; S1-C2-C3-C4 -99°; C3-C4-C5-C6 -145°; C11-N12-C13-C14 -162°; N12-C13-C14-C15 161° | 18.6
3: H25-S1-C2-C3 -49°; S1-C2-C3-C4 -100°; C3-C4-C5-C6 -146°; C11-N12-C13-C14 85°; N12-C13-C14-C15 61° | 19.4
4: H25-S1-C2-C3 56°; S1-C2-C3-C4 73°; C3-C4-C5-C6 -168°; C11-N12-C13-C14 89°; N12-C13-C14-C15 177°; C14 on C15 axial; C19 on C18 equatorial; C22 on C23 equatorial; C17 on C18 equatorial; N24 on C23 equatorial | 21.9
5: H25-S1-C2-C3 85°; S1-C2-C3-C4 -163°; C3-C4-C5-C6 122°; C11-N12-C13-C14 -154°; N12-C13-C14-C15 172°; C14 on C15 axial; C19 on C18 equatorial; C22 on C23 equatorial; C17 on C18 equatorial; N24 on C23 equatorial | 22.1

S[C@]1(CCc2cccnc2)CCCCCNC1

1: H18-S1-C2-C3 174°; S1-C2-C3-C4 -73°; C2-C3-C4-C5 177°; C3-C4-C5-C6 82° | 0.0
2: H18-S1-C2-C3 -69°; S1-C2-C3-C4 -65°; C2-C3-C4-C5 174°; C3-C4-C5-C6 -82° | 1.5
3: H18-S1-C2-C3 79°; S1-C2-C3-C4 -72°; C2-C3-C4-C5 174°; C3-C4-C5-C6 -85° | 1.9
4: H18-S1-C2-C3 -67°; S1-C2-C3-C4 -64°; C2-C3-C4-C5 178°; C3-C4-C5-C6 82° | 1.9
5: H18-S1-C2-C3 62°; S1-C2-C3-C4 50°; C2-C3-C4-C5 71°; C3-C4-C5-C6 -123° | 3.4

S[C@]1(Cl)COc2conc2C1

1: H12-S1-C2-Cl3 53° | 0.0
2: H12-S1-C2-Cl3 174° | 2.3
3: H12-S1-C2-Cl3 -62° | 2.4
4: H12-S1-C2-Cl3 -176° | 4.1
5: H12-S1-C2-Cl3 -71° | 4.9